## Computed vibrations of CN[C@@H]1NC[C@@H]2CCC[C@@H]2[C@H](OC)[C@@H]1CO, C12H24N2O2 (gas phase, harmonic)

Vibrational wavenumbers, cm⁻¹: 65, 76, 101, 107, 115, 164, 171, 187, 206, 218, 245, 263, 267, 289, 321, 325, 357, 368, 388, 446, 476, 501, 550, 578, 617, 671, 708, 730, 754, 781, 844, 866, 891, 897, 920, 936, 941, 971, 978, 1020, 1028, 1033, 1046, 1067, 1090, 1107, 1120, 1138, 1148, 1159, 1170, 1176, 1183, 1191, 1205, 1215, 1232, 1240, 1250, 1262, 1275, 1303, 1315, 1325, 1334, 1341, 1346, 1349, 1362, 1369, 1377, 1390, 1392, 1412, 1419, 1431, 1458, 1473, 1478, 1488, 1492, 1493, 1497, 1502, 1504, 1513, 1516, 1520, 1527, 1532, 2925, 2939, 2986, 2992, 2994, 3002, 3024, 3030, 3036, 3037, 3040, 3056, 3066, 3076, 3090, 3096, 3100, 3104, 3133, 3136, 3138, 3526, 3528, 3615
Zero-point energy: 962 kJ/mol
Entropy at 298.15 K (vibrations below 60 cm^-1 counted as 60): 519.9 J/(mol K)
Rotational constants (GHz): 0.684, 0.438, 0.360